Computed isomers (isolated molecules, 298.15 K)

**C15H23BrF2N2O2Si (±0.3 kcal/mol)**

| isomer | enthalpy above the lowest of these (kcal/mol) |
| --- | --- |
| C[C@](Br)(C[Si](C)(C)C)[C@H](Oc1ccc(N)cc1C(F)F)C(N)=O | 0.0 |
| C[C@](Br)(C[Si](C)(C)C)[C@@H](Oc1ccc(N)cc1C(F)F)C(N)=O | 0.4 |

**C8H12FN5O2S2 (±0.3 kcal/mol)**

| isomer | enthalpy above the lowest of these (kcal/mol) |
| --- | --- |
| N[C@H]1c2nnnc(F)c2C[C@H](S)[C@H]1CS(N)(=O)=O | 0.3 |
| N[C@H]1c2nnnc(F)c2C[C@H](S)[C@@H]1CS(N)(=O)=O | 0.0 |
| N[C@H]1c2nnnc(F)c2C[C@@H](S)[C@H]1CS(N)(=O)=O | 1.4 |
| N[C@H]1c2nnnc(F)c2C[C@@H](S)[C@@H]1CS(N)(=O)=O | 0.1 |

**C9H12N2OS (±0.2 kcal/mol)**

| isomer | enthalpy above the lowest of these (kcal/mol) |
| --- | --- |
| C(/C[C@H]1CCSC1)=N/c1cnco1 | 3.8 |
| C(/C[C@H]1CCSC1)=N\c1cnco1 | 0.0 |

**C12H12N2O2 (±0.7 kcal/mol)**

| isomer | enthalpy above the lowest of these (kcal/mol) |
| --- | --- |
| CC(=O)Nc1ccc2ccc(CO)nc2c1 | 0.7 |
| CC(C)c1ccc2ccc([N+](=O)[O-])cc2n1 | 68.1 |
| COC(=O)c1ccc2ccc(CN)cc2n1 | 11.2 |
| CC(C)c1ccc2ccc([N+](=O)[O-])nc2c1 | 70.9 |
| CC(=O)Oc1ccc2ccc(CN)cc2n1 | 5.3 |
| CN(C)c1ccc2ccc(C(=O)O)cc2n1 | 0.0 |
| CN(C)c1ccc2ccc(C(=O)O)nc2c1 | 4.8 |
| COc1ccc2ccc(NC(C)=O)nc2c1 | 3.7 |

**C11H22 (±0.2 kcal/mol)**

| isomer | enthalpy above the lowest of these (kcal/mol) |
| --- | --- |
| C[C@H]1CCC[C@@H](C(C)(C)C)C1 | 0.0 |
| C[C@H]1CCC[C@H](C(C)(C)C)C1 | 2.0 |

**C15H18F3NO3S (±1 kcal/mol)**

| isomer | enthalpy above the lowest of these (kcal/mol) |
| --- | --- |
| COc1ccccc1/C=C\[C@H]1CCC[C@]1(C(F)(F)F)S(N)(=O)=O | 15.2 |
| Oc1ccc2c(c1)COC[C@H]2S[C@@H]1CCN[C@@H](OC(F)(F)F)C1 | 0.0 |
| CSc1ccccc1[C@](O)(C=O)[C@H]1CNC[C@H](OC(F)(F)F)C1 | 7.8 |